## Computed conformers of C#CCCOC(=O)/C=C\CC(=O)O (gas phase, atoms numbered as in the SMILES, hydrogens last, ±0.4 kJ/mol)

conformer: shape, energy above the lowest (kJ/mol)
1: C2-C3-C4-O5 -179°; C3-C4-O5-C6 176°; C4-O5-C6-O7 1°; O5-C6-C8-C9 -161°; C8-C9-C10-C11 -92°; hydrogen bond O13-H···O7 1.78 Å, 0.0
2: C2-C3-C4-O5 -179°; C3-C4-O5-C6 -178°; C4-O5-C6-O7 0°; O5-C6-C8-C9 -176°; C8-C9-C10-C11 176°, 0.3
3: C2-C3-C4-O5 60°; C3-C4-O5-C6 -99°; C4-O5-C6-O7 -9°; O5-C6-C8-C9 174°; C8-C9-C10-C11 88°; hydrogen bond O13-H···O7 1.79 Å, 1.3
4: C2-C3-C4-O5 65°; C3-C4-O5-C6 180°; C4-O5-C6-O7 -1°; O5-C6-C8-C9 179°; C8-C9-C10-C11 -180°, 1.9
5: C2-C3-C4-O5 62°; C3-C4-O5-C6 -107°; C4-O5-C6-O7 -5°; O5-C6-C8-C9 -155°; C8-C9-C10-C11 -94°; hydrogen bond O13-H···O7 1.78 Å, 2.1